Conformers (calculated, gas phase, atoms numbered as in the SMILES, hydrogens last, ±0.4 kJ/mol)

C[Si](C)(C)[C@]1(/C=C\c2ccccc2)CCc2nn[nH]c21

| conformer | shape | ΔE (kJ/mol) |
| --- | --- | --- |
| 1 | C1-Si2-C5-C6 -71°; Si2-C5-C6-C7 109°; C6-C7-C8-C9 -100° | 0.0 |
| 2 | C1-Si2-C5-C6 -60°; Si2-C5-C6-C7 -111°; C6-C7-C8-C9 -123° | 15.0 |

CC(C)c1ccc([C@H](N)C(F)F)nc1

| conformer | shape | ΔE (kJ/mol) |
| --- | --- | --- |
| 1 | C1-C2-C4-C5 60°; C6-C7-C8-N9 -6°; C7-C8-N9-H25 -72°; C7-C8-C10-F11 -174° | 0.0 |
| 2 | C1-C2-C4-C5 -60°; C6-C7-C8-N9 -124°; C7-C8-N9-H25 -51°; C7-C8-C10-F11 -64° | 0.2 |
| 3 | C1-C2-C4-C5 -66°; C6-C7-C8-N9 -159°; C7-C8-N9-H25 74°; C7-C8-C10-F11 58° | 5.2 |
| 4 | C1-C2-C4-C5 -118°; C6-C7-C8-N9 -165°; C7-C8-N9-H25 122°; C7-C8-C10-F11 -55°; hydrogen bond N9-H···N13 2.14 Å | 9.6 |

C#C[C@H](OCCCO)[C@H](C(=O)O)c1cncnc1O

| conformer | shape | ΔE (kJ/mol) |
| --- | --- | --- |
| 1 | C2-C3-O4-C5 49°; C3-O4-C5-C6 62°; O4-C5-C6-C7 54°; C5-C6-C7-O8 -83°; C6-C7-O8-H28 83°; hydrogen bond O8-H···O11 1.95 Å; hydrogen bond O19-H···O4 1.75 Å | 0.0 |
| 2 | C2-C3-O4-C5 -51°; C3-O4-C5-C6 -173°; O4-C5-C6-C7 72°; C5-C6-C7-O8 69°; C6-C7-O8-H28 -154°; hydrogen bond O8-H···N15 2.26 Å | 2.4 |
| 3 | C2-C3-O4-C5 77°; C3-O4-C5-C6 81°; O4-C5-C6-C7 62°; C5-C6-C7-O8 64°; C6-C7-O8-H28 -173° | 5.4 |
| 4 | C2-C3-O4-C5 67°; C3-O4-C5-C6 -180°; O4-C5-C6-C7 -180°; C5-C6-C7-O8 -61°; C6-C7-O8-H28 -66° | 5.9 |

C#C[C@H](OCCCO)[C@@H](C(=O)O)c1cncnc1O

| conformer | shape | ΔE (kJ/mol) |
| --- | --- | --- |
| 1 | C2-C3-O4-C5 67°; C3-O4-C5-C6 -175°; O4-C5-C6-C7 61°; C5-C6-C7-O8 -76°; C6-C7-O8-H28 63°; hydrogen bond O8-H···O4 2.19 Å; hydrogen bond O8-H···O11 2.17 Å | 0.0 |
| 2 | C2-C3-O4-C5 87°; C3-O4-C5-C6 172°; O4-C5-C6-C7 -54°; C5-C6-C7-O8 -55°; C6-C7-O8-H28 161°; hydrogen bond O12-H···O4 1.76 Å | 0.5 |
| 3 | C2-C3-O4-C5 80°; C3-O4-C5-C6 -179°; O4-C5-C6-C7 -58°; C5-C6-C7-O8 76°; C6-C7-O8-H28 -52°; hydrogen bond O8-H···O4 2.06 Å | 9.9 |
| 4 | C2-C3-O4-C5 69°; C3-O4-C5-C6 -178°; O4-C5-C6-C7 -61°; C5-C6-C7-O8 -177°; C6-C7-O8-H28 -67° | 10.3 |
| 5 | C2-C3-O4-C5 67°; C3-O4-C5-C6 179°; O4-C5-C6-C7 -176°; C5-C6-C7-O8 62°; C6-C7-O8-H28 71°; hydrogen bond O12-H···O4 1.78 Å | 10.4 |

ClC[C@H](Br)Cc1ccco1

| conformer | shape | ΔE (kJ/mol) |
| --- | --- | --- |
| 1 | Cl1-C2-C3-Br4 -173°; C2-C3-C5-C6 -178°; C3-C5-C6-C7 -118° | 0.0 |
| 2 | Cl1-C2-C3-Br4 68°; C2-C3-C5-C6 -58°; C3-C5-C6-C7 110° | 0.7 |
| 3 | Cl1-C2-C3-Br4 -172°; C2-C3-C5-C6 54°; C3-C5-C6-C7 94° | 0.7 |
| 4 | Cl1-C2-C3-Br4 -175°; C2-C3-C5-C6 54°; C3-C5-C6-C7 -85° | 0.8 |
| 5 | Cl1-C2-C3-Br4 -172°; C2-C3-C5-C6 -176°; C3-C5-C6-C7 79° | 4.5 |

18
ClC[C@H](Br)Cc1ccco1 conformer 1, 0.0 kJ/mol
Cl -2.189 -2.682 -1.447
C -2.214 -0.912 -1.703
C -1.395 -0.215 -0.639
Br -1.696 1.700 -0.893
C 0.092 -0.525 -0.715
C 0.886 0.114 0.361
C 1.887 1.027 0.370
C 2.228 1.239 1.746
C 1.404 0.440 2.463
O 0.576 -0.258 1.637
H -3.252 -0.603 -1.663
H -1.812 -0.721 -2.694
H -1.786 -0.433 0.351
H 0.485 -0.205 -1.681
H 0.197 -1.611 -0.654
H 2.322 1.495 -0.495
H 2.983 1.895 2.142
H 1.284 0.254 3.513

18
ClC[C@H](Br)Cc1ccco1 conformer 2, 0.7 kJ/mol
Cl -1.090 2.698 0.755
C -0.935 1.108 1.541
C 0.497 0.627 1.626
Br 1.521 1.745 2.851
C 1.220 0.558 0.285
C 0.497 -0.324 -0.666
C -0.216 -0.092 -1.797
C -0.719 -1.363 -2.227
C -0.279 -2.266 -1.320
O 0.464 -1.654 -0.356
H -1.510 0.407 0.940
H -1.373 1.193 2.530
H 0.485 -0.355 2.096
H 1.286 1.557 -0.142
H 2.233 0.193 0.451
H -0.368 0.868 -2.258
H -1.322 -1.572 -3.092
H -0.392 -3.329 -1.220

18
ClC[C@H](Br)Cc1ccco1 conformer 3, 0.7 kJ/mol
Cl 2.806 1.499 0.055
C 1.812 0.566 -1.102
C 1.587 -0.832 -0.572
Br 0.723 -1.838 -2.010
C 0.752 -0.913 0.704
C -0.570 -0.240 0.625
C -1.821 -0.665 0.317
C -2.671 0.485 0.391
C -1.870 1.520 0.738
O -0.584 1.101 0.886
H 0.873 1.097 -1.227
H 2.355 0.543 -2.040
H 2.539 -1.334 -0.422
H 0.608 -1.961 0.957
H 1.336 -0.453 1.503
H -2.099 -1.672 0.061
H -3.730 0.532 0.214
H -2.046 2.563 0.921

18
ClC[C@H](Br)Cc1ccco1 conformer 4, 0.8 kJ/mol
Cl -2.534 -0.590 1.731
C -2.159 0.322 0.235
C -1.145 1.405 0.529
Br -0.949 2.421 -1.129
C 0.210 0.899 1.019
C 0.863 -0.100 0.135
C 0.755 -1.450 0.026
C 1.632 -1.842 -1.036
C 2.205 -0.700 -1.485
O 1.750 0.372 -0.785
H -1.772 -0.390 -0.487
H -3.091 0.747 -0.119
H -1.551 2.116 1.244
H 0.874 1.750 1.157
H 0.042 0.445 1.996
H 0.133 -2.083 0.635
H 1.813 -2.835 -1.408
H 2.924 -0.487 -2.254

S[C@H]1C[C@H]1c1ccncc1

| conformer | shape | ΔE (kJ/mol) |
| --- | --- | --- |
| 1 | H11-S1-C2-C3 -139°; C3-C4-C5-C6 -169° | 0.0 |
| 2 | H11-S1-C2-C3 81°; C3-C4-C5-C6 -32° | 3.3 |
| 3 | H11-S1-C2-C3 -50°; C3-C4-C5-C6 154° | 7.2 |

19
S[C@H]1C[C@H]1c1ccncc1 conformer 1, 0.0 kJ/mol
S -1.303 1.817 1.669
C -0.728 0.197 2.115
C -1.472 -0.979 1.555
C -0.060 -0.733 1.109
C 0.305 -0.302 -0.259
C 1.645 -0.334 -0.643
C 2.005 0.081 -1.918
N 1.134 0.522 -2.828
C -0.148 0.549 -2.457
C -0.608 0.153 -1.207
H -0.102 2.380 1.485
H -0.369 0.107 3.130
H -1.660 -1.819 2.205
H -2.258 -0.761 0.847
H 0.686 -1.369 1.568
H 2.405 -0.682 0.044
H 3.042 0.056 -2.224
H -0.849 0.907 -3.199
H -1.664 0.209 -0.990

19
S[C@H]1C[C@H]1c1ccncc1 conformer 2, 3.3 kJ/mol
S -1.426 2.063 -0.498
C -0.431 1.231 -1.718
C 1.066 1.187 -1.578
C 0.262 -0.045 -1.292
C 0.101 -0.574 0.090
C 1.084 -0.445 1.063
C 0.862 -0.982 2.327
N -0.253 -1.625 2.677
C -1.194 -1.746 1.736
C -1.066 -1.248 0.447
H -1.242 3.299 -0.978
H -0.839 1.234 -2.717
H 1.480 1.713 -0.731
H 1.657 1.217 -2.481
H 0.271 -0.812 -2.056
H 2.013 0.063 0.848
H 1.619 -0.891 3.095
H -2.096 -2.266 2.031
H -1.870 -1.373 -0.266

19
S[C@H]1C[C@H]1c1ccncc1 conformer 3, 7.2 kJ/mol
S 1.382 -2.341 -0.603
C 0.406 -1.372 -1.741
C -1.084 -1.254 -1.643
C -0.223 -0.047 -1.371
C -0.067 0.510 -0.003
C 1.082 1.229 0.328
C 1.217 1.742 1.609
N 0.302 1.590 2.573
C -0.794 0.902 2.251
C -1.022 0.350 0.994
H 0.860 -1.838 0.521
H 0.835 -1.433 -2.731
H -1.544 -1.735 -0.792
H -1.665 -1.275 -2.552
H -0.181 0.699 -2.155
H 1.865 1.377 -0.403
H 2.104 2.299 1.882
H -1.531 0.787 3.035
H -1.940 -0.188 0.801